Acidities (computed, isolated molecules, 298.15 K, ±0.02 eV)

Sc1ccncc1S:

ion formed: atom | deprotonation enthalpy (eV)
- [S-]c1ccncc1S: S | 13.990
- [S-]c1cnccc1S: S | 14.052

C#CCNS(=O)(=O)CS(C)(=O)=O:

- C#CC[N-]S(=O)(=O)CS(C)(=O)=O: N | 14.311
- C#CCNS(=O)(=O)[CH-]S(C)(=O)=O: C | 14.415
- C#CCNS(=O)(=O)CS([CH2-])(=O)=O: C | 15.196
- [C-]#CCNS(=O)(=O)CS(C)(=O)=O: C | 15.464

CCCC(O)CS(C)(=O)=O:

- CCCC([O-])CS(C)(=O)=O: O | 15.373
- [CH2-]S(=O)(=O)CC(O)CCC: C | 15.578
- CCCC(O)[CH-]S(C)(=O)=O: C | 15.593

CC(=O)NC(=Nc1nncn1C(F)(F)F)C1CCNC1:

- CC(=O)[N-]C(=Nc1nncn1C(F)(F)F)C1CCNC1: N | 14.675
- [CH2-]C(=O)NC(=Nc1nncn1C(F)(F)F)C1CCNC1: C | 15.208

CSCOC(=O)C(N)C(C)=O:

- CSCOC(=O)[C-](N)C(C)=O: C | 14.645
- [CH2-]C(=O)C(N)C(=O)OCSC: C | 15.372
- CSCOC(=O)C([NH-])C(C)=O: N | 16.143

CS(=O)(=O)c1ccc(C=[N+]=[N-])o1:

- [CH2-]S(=O)(=O)c1ccc(C=[N+]=[N-])o1: C | 15.599

CS(=O)(=O)c1cc(O)ccc1C(=O)Nc1nnno1:

- CS(=O)(=O)c1cc([O-])ccc1C(=O)Nc1nnno1: O | 13.768
- CS(=O)(=O)c1cc(O)ccc1C(=O)[N-]c1nnno1: N | 13.809
- [CH2-]S(=O)(=O)c1cc(O)ccc1C(=O)Nc1nnno1: C | 14.888